Calculated conformers (isolated molecules, atoms numbered as in the SMILES, hydrogens last, machine-learned potential, ±0.1 kcal/mol)

C=C/C(=C/c1oc(CO)nc1/C=N/O)c1cnco1

| conformer | shape | ΔE (kcal/mol) |
| --- | --- | --- |
| 1 | C1-C2-C3-C4 178°; C3-C4-C5-O6 -10°; O6-C7-C8-O9 43°; C7-C8-O9-H26 -69°; N10-C11-C12-N13 180° | 0.00 |
| 2 | C1-C2-C3-C4 176°; C3-C4-C5-O6 -10°; O6-C7-C8-O9 -179°; C7-C8-O9-H26 -3°; N10-C11-C12-N13 175°; hydrogen bond O9-H···N10 2.17 Å | 0.09 |
| 3 | C1-C2-C3-C4 -180°; C3-C4-C5-O6 3°; O6-C7-C8-O9 -52°; C7-C8-O9-H26 66°; N10-C11-C12-N13 178° | 0.12 |
| 4 | C1-C2-C3-C4 35°; C3-C4-C5-O6 20°; O6-C7-C8-O9 -178°; C7-C8-O9-H26 -3°; N10-C11-C12-N13 -175°; hydrogen bond O9-H···N10 2.16 Å | 1.92 |

C=C/C(=C/c1oc(CO)nc1/C=N\O)c1cnco1

| conformer | shape | ΔE (kcal/mol) |
| --- | --- | --- |
| 1 | C1-C2-C3-C4 177°; C3-C4-C5-O6 -15°; O6-C7-C8-O9 46°; C7-C8-O9-H26 -70°; N10-C11-C12-N13 155° | 0.00 |
| 2 | C1-C2-C3-C4 -176°; C3-C4-C5-O6 14°; O6-C7-C8-O9 178°; C7-C8-O9-H26 5°; N10-C11-C12-N13 150°; hydrogen bond O9-H···N10 2.17 Å | 0.12 |
| 3 | C1-C2-C3-C4 173°; C3-C4-C5-O6 149°; O6-C7-C8-O9 -180°; C7-C8-O9-H26 -2°; N10-C11-C12-N13 144°; hydrogen bond O9-H···N10 2.16 Å | 0.23 |
| 4 | C1-C2-C3-C4 -176°; C3-C4-C5-O6 9°; O6-C7-C8-O9 -170°; C7-C8-O9-H26 -32°; N10-C11-C12-N13 -1°; hydrogen bond O14-H···N10 1.85 Å | 1.62 |

C=C/C(=C\c1oc(CO)nc1/C=N/O)c1cnco1

| conformer | shape | ΔE (kcal/mol) |
| --- | --- | --- |
| 1 | C1-C2-C3-C4 -151°; C3-C4-C5-O6 5°; O6-C7-C8-O9 -178°; C7-C8-O9-H26 -5°; N10-C11-C12-N13 -178°; hydrogen bond O9-H···N10 2.17 Å | 0.00 |
| 2 | C1-C2-C3-C4 -166°; C3-C4-C5-O6 5°; O6-C7-C8-O9 179°; C7-C8-O9-H26 1°; N10-C11-C12-N13 -177°; hydrogen bond O9-H···N10 2.16 Å | 1.01 |
| 3 | C1-C2-C3-C4 -152°; C3-C4-C5-O6 7°; O6-C7-C8-O9 60°; C7-C8-O9-H26 -62°; N10-C11-C12-N13 -175° | 1.20 |
| 4 | C1-C2-C3-C4 -153°; C3-C4-C5-O6 4°; O6-C7-C8-O9 -179°; C7-C8-O9-H26 -2°; N10-C11-C12-N13 1°; hydrogen bond O9-H···N10 2.15 Å | 1.66 |
| 5 | C1-C2-C3-C4 53°; C3-C4-C5-O6 11°; O6-C7-C8-O9 179°; C7-C8-O9-H26 2°; N10-C11-C12-N13 -173°; hydrogen bond O9-H···N10 2.16 Å | 2.01 |

C=C/C(=C\c1sncc1OCc1nnon1)c1nnc[nH]1

| conformer | shape | ΔE (kcal/mol) |
| --- | --- | --- |
| 1 | C1-C2-C3-C4 144°; C3-C4-C5-S6 -17°; C8-C9-O10-C11 108°; C9-O10-C11-C12 -58°; O10-C11-C12-N13 -61° | 0.00 |
| 2 | C1-C2-C3-C4 148°; C3-C4-C5-S6 -12°; C8-C9-O10-C11 -9°; C9-O10-C11-C12 -172°; O10-C11-C12-N13 72° | 0.42 |
| 3 | C1-C2-C3-C4 157°; C3-C4-C5-S6 141°; C8-C9-O10-C11 119°; C9-O10-C11-C12 -65°; O10-C11-C12-N13 84° | 0.77 |
| 4 | C1-C2-C3-C4 155°; C3-C4-C5-S6 -131°; C8-C9-O10-C11 9°; C9-O10-C11-C12 70°; O10-C11-C12-N13 55° | 1.87 |
| 5 | C1-C2-C3-C4 160°; C3-C4-C5-S6 -136°; C8-C9-O10-C11 -6°; C9-O10-C11-C12 -178°; O10-C11-C12-N13 76° | 2.67 |

C=C/C(=N/O)[C@@]1(B(O)O)CO[C@@](NO)(C(F)F)C1

| conformer | shape | ΔE (kcal/mol) |
| --- | --- | --- |
| 1 | C1-C2-C3-N4 -42°; C3-N4-O5-H22 -175°; C2-C3-C6-B7 -117°; C3-C6-B7-O8 35°; C6-B7-O8-H23 175° | 0.00 |
| 2 | C1-C2-C3-N4 37°; C3-N4-O5-H22 180°; C2-C3-C6-B7 -104°; C3-C6-B7-O8 110°; C6-B7-O8-H23 -177°; hydrogen bond O9-H···O5 1.94 Å | 1.59 |
| 3 | C1-C2-C3-N4 32°; C3-N4-O5-H22 -177°; C2-C3-C6-B7 92°; C3-C6-B7-O8 -75°; C6-B7-O8-H23 163°; hydrogen bond O14-H···O8 2.03 Å | 8.37 |
| 4 | C1-C2-C3-N4 152°; C3-N4-O5-H22 -180°; C2-C3-C6-B7 96°; C3-C6-B7-O8 113°; C6-B7-O8-H23 -174° | 9.87 |

C=C/C(=N/O)[C@@]1(B(O)O)CO[C@](NO)(C(F)F)C1

| conformer | shape | ΔE (kcal/mol) |
| --- | --- | --- |
| 1 | C1-C2-C3-N4 -42°; C3-N4-O5-H22 172°; C2-C3-C6-B7 118°; C3-C6-B7-O8 148°; C6-B7-O8-H23 8°; hydrogen bond O8-H···O11 2.24 Å | 0.00 |
| 2 | C1-C2-C3-N4 -43°; C3-N4-O5-H22 172°; C2-C3-C6-B7 117°; C3-C6-B7-O8 150°; C6-B7-O8-H23 7°; hydrogen bond O8-H···O11 2.30 Å | 0.10 |
| 3 | C1-C2-C3-N4 131°; C3-N4-O5-H22 175°; C2-C3-C6-B7 116°; C3-C6-B7-O8 149°; C6-B7-O8-H23 -6° | 2.74 |
| 4 | C1-C2-C3-N4 -41°; C3-N4-O5-H22 173°; C2-C3-C6-B7 127°; C3-C6-B7-O8 139°; C6-B7-O8-H23 179°; hydrogen bond O14-H···O11 2.20 Å | 5.08 |
| 5 | C1-C2-C3-N4 -43°; C3-N4-O5-H22 -177°; C2-C3-C6-B7 -114°; C3-C6-B7-O8 19°; C6-B7-O8-H23 -13° | 7.68 |